Bond strengths (calculated, isolated molecules, 298.15 K, from a machine-learned potential, ±0.02 eV)

**CC(N)(C#N)OC(F)(F)F**

| bond | radicals formed | bond dissociation enthalpy (eV) |
| --- | --- | --- |
| C-C | methyl radical ([CH3]) + N#C[C](N)OC(F)(F)F | 3.481 |
| C-O | C[C](N)C#N + [O]C(F)(F)F | 3.506 |
| C-N | C[C](C#N)OC(F)(F)F + amino radical ([NH2]) | 3.521 |
| C-O | CC(N)([O])C#N + F[C](F)F | 4.373 |
| C-H | [CH2]C(N)(C#N)OC(F)(F)F + hydrogen atom ([H]) | 4.546 |
| N-H | CC([NH])(C#N)OC(F)(F)F + hydrogen atom ([H]) | 4.599 |
| C-C | C[C](N)OC(F)(F)F + [C]#N | 4.672 |
| C-F | CC(N)(C#N)O[C](F)F + fluorine atom ([F]) | 5.471 |

**CS(=O)CC(Br)C(=O)O**

| bond | radicals formed | bond dissociation enthalpy (eV) |
| --- | --- | --- |
| C-S | C[S]=O + [CH2]C(Br)C(=O)O | 2.210 |
| C-S | methyl radical ([CH3]) + O=[S]CC(Br)C(=O)O | 2.357 |
| C-Br | CS(=O)C[CH]C(=O)O + bromine atom ([Br]) | 2.538 |
| C-C | [CH2]S(C)=O + O=C(O)[CH]Br | 3.587 |
| C-C | CS(=O)C[CH]Br + O=[C]O | 3.729 |
| C-H | CS(=O)C[C](Br)C(=O)O + hydrogen atom ([H]) | 3.974 |
| C-H | CS(=O)[CH]C(Br)C(=O)O + hydrogen atom ([H]) | 4.223 |
| C-H | [CH2]S(=O)CC(Br)C(=O)O + hydrogen atom ([H]) | 4.407 |
| C-O | CS(=O)CC(Br)[C]=O + hydroxyl radical ([OH]) | 4.764 |
| O-H | CS(=O)CC(Br)C([O])=O + hydrogen atom ([H]) | 4.797 |

**CCSSCC=O**

| bond | radicals formed | bond dissociation enthalpy (eV) |
| --- | --- | --- |
| C-S | CCS[S] + [CH2]C=O | 2.199 |
| C-S | ethyl radical ([CH2]C) + O=CCS[S] | 2.613 |
| S-S | CC[S] + O=CC[S] | 2.853 |
| C-C | [CH2]SSCC + formyl radical ([CH]=O) | 3.323 |
| C-C | methyl radical ([CH3]) + [CH2]SSCC=O | 3.673 |
| C-H | CCSS[CH]C=O + hydrogen atom ([H]) | 3.719 |
| C-H | CCSSC[C]=O + hydrogen atom ([H]) | 3.843 |
| C-H | C[CH]SSCC=O + hydrogen atom ([H]) | 4.069 |
| C-H | [CH2]CSSCC=O + hydrogen atom ([H]) | 4.355 |